## Conformers (computed, gas phase, atoms numbered as in the SMILES, hydrogens last, ±0.4 kJ/mol)

### CSN1CC[C@H](c2ccccc2)CC1=O

{"conformer": "1", "shape": "C1-S2-N3-C4 95°; C5-C6-C7-C8 -107°", "delta_e_kj_per_mol": 0.00}
{"conformer": "2", "shape": "C1-S2-N3-C4 -96°; C5-C6-C7-C8 -57°", "delta_e_kj_per_mol": 3.05}
{"conformer": "3", "shape": "C1-S2-N3-C4 -114°; C5-C6-C7-C8 72°", "delta_e_kj_per_mol": 3.47}
{"conformer": "4", "shape": "C1-S2-N3-C4 110°; C5-C6-C7-C8 -56°", "delta_e_kj_per_mol": 4.58}

### N#C[C@H]1CCN(Br)C(=O)C1

{"conformer": "1", "shape": "differs in other angles", "delta_e_kj_per_mol": 0.00}
{"conformer": "2", "shape": "differs in other angles", "delta_e_kj_per_mol": 0.06}
{"conformer": "3", "shape": "differs in other angles", "delta_e_kj_per_mol": 12.32}
{"conformer": "4", "shape": "differs in other angles", "delta_e_kj_per_mol": 17.40}

### N#C[C@H]1CCN(C(=O)O)C(=O)C1

{"conformer": "1", "shape": "C5-N6-C7-O8 1°; N6-C7-O9-H18 1°; hydrogen bond O9-H···O11 1.60 Å", "delta_e_kj_per_mol": 0.00}
{"conformer": "2", "shape": "C5-N6-C7-O8 -2°; N6-C7-O9-H18 -1°; hydrogen bond O9-H···O11 1.60 Å", "delta_e_kj_per_mol": 0.11}
{"conformer": "3", "shape": "C5-N6-C7-O8 -1°; N6-C7-O9-H18 -1°; hydrogen bond O9-H···O11 1.64 Å", "delta_e_kj_per_mol": 8.72}

### N#C[C@H]1CCN(C(F)(F)F)C(=O)C1

{"conformer": "1", "shape": "C5-N6-C7-F8 29°", "delta_e_kj_per_mol": 0.00}
{"conformer": "2", "shape": "C5-N6-C7-F8 -24°", "delta_e_kj_per_mol": 0.22}
{"conformer": "3", "shape": "C5-N6-C7-F8 -153°", "delta_e_kj_per_mol": 8.05}
{"conformer": "4", "shape": "C5-N6-C7-F8 -83°", "delta_e_kj_per_mol": 12.84}